**Geometry (calculated, isolated molecules, Å, at the energy minimum)**

O=C(Nc1nn[nH]n1)[C@H]1CC[C@H]1Cc1cc[nH]n1, C10H13N7O:

Rotational constants (GHz): 0.494, 0.381, 0.237

31
O=C(Nc1nn[nH]n1)[C@H]1CC[C@H]1Cc1cc[nH]n1
N -2.8605 0.3090 -1.4955
N -0.9816 -2.9321 3.4425
C 0.6680 -0.1823 -1.4849
H 0.8656 -1.0116 -0.7989
H 3.1712 0.2355 -0.3762
N -1.6552 0.4175 -0.9120
N -2.1384 -2.8205 2.8341
C -0.7966 -0.1063 -1.7878
C -0.7822 -1.2792 2.2746
N -0.3793 -0.1406 1.6196
H -3.6816 -0.4172 -3.3086
H 3.0656 1.8937 1.4485
H -1.0481 0.2115 0.9370
H 0.2145 2.1901 0.7709
O 1.8601 -0.2124 2.0638
H 0.9129 1.9461 -1.5279
H -3.6741 0.6178 -0.9978
C -1.4724 -0.5442 -2.9451
C 1.0379 1.5037 0.5817
C 0.9210 0.3064 1.5017
N -2.0371 -1.7601 2.0740
C 1.2439 1.1034 -0.9183
C 2.4697 2.0735 0.5591
H 3.3706 1.6202 -1.4775
H -0.7867 -3.6743 4.0911
C -2.7996 -0.2618 -2.7143
H 2.4620 3.1337 0.3139
H -1.0463 -1.0010 -3.8198
H 1.1952 -0.4198 -2.4108
N -0.0822 -1.9985 3.1412
C 2.7639 1.1998 -0.6783

O=C(Nc1nn[nH]n1)[C@H]1CC[C@@H]1Cc1cc[nH]n1, C10H13N7O:

Rotational constants (GHz): 0.570, 0.367, 0.238

31
O=C(Nc1nn[nH]n1)[C@H]1CC[C@@H]1Cc1cc[nH]n1
C -0.7245 -0.3300 1.7860
H -1.3897 -1.9302 3.1076
C -2.1335 2.0014 -1.8014
C 2.0905 0.0472 -1.8203
H -3.1210 2.3686 0.1333
C 1.5538 -0.6004 0.4730
H 0.0109 -2.0813 0.6984
H 1.5280 -0.9602 3.0950
N 1.3593 -0.6628 -0.8986
C -2.0615 -0.3115 1.0563
N 2.4546 1.0870 -3.6467
H -0.8623 0.8287 -3.0359
N 3.5331 0.9831 -2.9097
N -1.3675 -0.0326 -1.2774
H -2.2792 2.8565 -2.4366
N 3.3816 0.3407 -1.7561
H -2.3744 -1.3402 0.8648
H -0.7633 -0.5542 4.0365
H -2.8101 0.1336 1.7147
H 4.4157 1.3697 -3.1967
C 0.4313 -1.2421 1.2549
C -0.6618 -1.1181 3.1121
C -2.0260 0.4536 -0.2262
C -2.5391 1.7349 -0.5112
H -0.3492 0.6859 1.9255
H 0.9983 -2.6476 2.9199
N -1.4492 0.9206 -2.2216
N 1.5063 0.4918 -2.9657
C 0.7435 -1.6111 2.7155
O 2.5178 -0.0844 0.9900
H 0.3878 -0.7965 -1.1793

O=C(Nc1nn[nH]n1)[C@H]1CN[C@@H]2CCCC[C@H]2C1, C11H18N6O:

Rotational constants (GHz): 0.731, 0.242, 0.200

36
O=C(Nc1nn[nH]n1)[C@H]1CN[C@@H]2CCCC[C@H]2C1
C -1.8020 -0.2804 -1.4417
H 1.8189 2.1073 -0.4652
H -0.5034 2.0918 -1.2138
H 0.5974 -1.4345 -0.6586
C -0.8200 0.1627 -0.3635
C 1.4803 1.6990 0.4954
H -3.5773 -0.2164 -0.2348
H 0.5024 -4.1463 2.4930
H 4.2435 -1.8280 0.1102
H -2.5212 1.8095 1.0436
H -2.9402 2.2154 -1.9586
H 1.2550 -0.2252 1.4040
C 1.5596 0.1795 0.4387
H 2.1447 2.0820 1.2691
H -2.2014 3.2882 0.1460
N 0.1078 2.0734 0.8170
N 1.4077 -2.5691 1.5362
C 2.6349 -2.5991 1.0353
H -1.1502 -0.2368 0.6030
C -2.2184 2.1980 0.0674
C -3.2080 0.2384 -1.1587
C -0.8212 1.6837 -0.2359
H -4.2119 2.1102 -0.7552
C 2.9590 -0.2700 0.1198
C 0.5909 -0.3437 -0.6312
H -3.8902 -0.0621 -1.9552
N 2.3879 -4.5494 1.8466
H -1.4617 0.0987 -2.4112
N 3.3037 -1.5901 0.3887
C -3.2107 1.7562 -1.0032
N 1.3231 -3.8067 2.0225
H 0.0544 3.0742 0.9578
H 0.9264 0.0144 -1.6105
O 3.7934 0.4421 -0.3973
N 3.2490 -3.7967 1.2126
H -1.8021 -1.3703 -1.5123

O=C(Nc1nn[nH]n1)[C@H]1CN[C@@H]2CCCC[C@@H]2C1, C11H18N6O:

Rotational constants (GHz): 0.754, 0.250, 0.214

36
O=C(Nc1nn[nH]n1)[C@H]1CN[C@@H]2CCCC[C@@H]2C1
H 5.2690 0.2943 -3.2390
N 4.5667 0.3199 -2.5200
H -1.0370 1.1207 -0.9169
C 2.3428 0.5165 1.4618
C -1.4908 0.4242 1.0844
C -2.8896 -1.4533 0.1298
C 0.8422 -1.2212 0.5309
N 4.8656 0.4286 -1.2321
H -4.1756 -0.8773 -1.4999
H -3.6842 -1.3035 0.8659
C -3.1610 0.8814 -0.7532
C 3.6459 0.4162 -0.7019
H -0.0359 0.2953 2.6751
H -1.7910 2.3197 0.1113
N 3.4820 0.5113 0.6584
C -1.8104 1.2606 -0.1553
H -1.4755 -1.6190 1.7285
N 2.6704 0.3033 -1.6343
H 4.3372 0.6152 1.1826
H 0.9957 0.8022 -0.1509
H -2.4744 -0.8092 -1.8932
H -3.9507 1.1002 -0.0277
H -3.3660 1.4854 -1.6384
N 3.2894 0.2437 -2.7920
H 0.9411 -1.7579 1.4791
H -2.2634 0.6395 1.8309
H 1.6241 -1.5757 -0.1394
C -3.1989 -0.6030 -1.0993
C -0.1332 0.7699 1.6971
O 2.4984 0.6538 2.6562
C 1.0084 0.2880 0.8086
C -1.5612 -1.0815 0.7779
H -2.8724 -2.5136 -0.1249
H -0.5068 -1.1652 -0.9767
N -0.4475 -1.5561 -0.0441
H -0.0532 1.8467 1.8607

O=C(Nc1nn[nH]n1)N[C@]1(C(=O)N[C@H]2CCCOCC2)CS1, C11H17N7O3S:

Rotational constants (GHz): 0.428, 0.125, 0.112

39
O=C(Nc1nn[nH]n1)N[C@]1(C(=O)N[C@H]2CCCOCC2)CS1
C -0.7311 1.0253 -2.0822
H -1.8282 -2.7398 3.0231
H -1.9740 0.2947 -3.6585
C -0.6419 -1.8084 1.4306
H 1.7023 1.6899 -3.4997
H 1.0158 -0.7201 -0.0963
C 0.0543 -0.2855 -1.9774
H 2.1445 0.1876 -1.7631
N -0.1647 -0.8308 2.3597
S 0.0186 -3.4932 1.5640
O 0.5929 0.4642 -4.7182
H -2.4137 -3.0682 1.3068
C -1.3886 1.1926 -3.4495
O -1.9906 -1.5292 -0.5257
N 1.3343 1.4896 5.5496
O 1.9713 -0.7362 1.5660
C 0.7699 0.7498 4.5642
H -0.5103 -1.0396 -2.5279
H 0.0330 2.4296 -4.4955
C -1.6040 -2.7936 1.9663
C -0.9024 -1.3459 -0.0017
H 2.5651 0.3676 -4.2788
H -2.0902 2.0298 -3.4201
N -0.6770 1.0847 5.9649
N -0.5068 0.4742 4.7926
H 2.4638 0.6423 3.4638
H -0.7687 -0.5807 3.1288
C 1.6351 0.6330 -3.7759
N 0.3874 1.6880 6.4300
C 1.4781 -0.2249 -2.5276
C -0.4286 1.4401 -4.5996
C 1.1324 -0.4422 2.4007
H -1.5543 1.0843 6.4561
H 1.8147 -1.2427 -2.7266
N 0.1374 -0.7447 -0.5988
H -0.9697 1.4218 -5.5445
H -1.5170 0.9948 -1.3279
H -0.0854 1.8764 -1.8435
N 1.4965 0.3652 3.4716

O=C(Nc1nn[nH]n1)N[C@]1(C(=O)N[C@@H]2CCCOCC2)CS1, C11H17N7O3S:

Rotational constants (GHz): 0.610, 0.129, 0.122

39
O=C(Nc1nn[nH]n1)N[C@]1(C(=O)N[C@@H]2CCCOCC2)CS1
H 2.6461 -2.2802 0.2993
C -0.7313 -1.6666 -3.2128
C -1.9210 0.0296 -1.6748
N 1.2518 0.0191 6.2532
H 3.3606 -1.4326 1.7608
H 0.4759 0.5019 -4.8360
H -1.8964 1.9968 -2.6164
H 0.9041 -0.3634 -1.5155
N 0.5234 0.9959 6.7243
H -1.5089 -2.0111 -1.2209
N 0.1258 1.7106 3.4603
H 0.3882 1.1309 7.7114
C 1.5424 -0.4984 0.9538
H -0.4999 2.4967 3.4206
C -1.0212 -1.2043 -1.7646
N 0.2250 -0.9503 -1.0533
C -1.1961 1.3032 -2.1391
O -0.1036 1.0482 -3.0117
C 0.2565 -0.9870 0.2885
H 0.3446 -1.8180 -3.3200
C -0.4690 0.6099 -4.3044
C -1.2195 -0.7201 -4.3053
H -2.2147 0.1603 -0.6328
N 1.2100 0.1450 4.9463
H -0.7525 1.8000 -1.2794
H -1.1952 -2.6408 -3.3679
N 1.3091 0.1439 2.1929
S 2.8926 0.1565 -0.0802
O 0.0188 1.7294 1.2051
N -0.0225 1.7933 5.8129
C 0.4317 1.2249 4.7009
H -2.2919 -0.5553 -4.2031
O -0.6353 -1.4222 0.9986
H -2.8332 -0.1484 -2.2441
H 1.5408 -0.3218 3.0595
C 2.7368 -1.3722 0.8788
H -1.0574 1.3835 -4.8108
H -1.0769 -1.1895 -5.2806
C 0.4624 1.2027 2.2065